Conformers (computed, isolated molecules, atoms numbered as in the SMILES, hydrogens last, ±0.1 kcal/mol)

C1CCC[C@H]2[C@H](CC1)CC[C@@H]1CCNC[C@H]12

| conformer | shape | relative energy (kcal/mol) |
| --- | --- | --- |
| 1 | differs in other angles | 0.00 |
| 2 | differs in other angles | 0.97 |
| 3 | differs in other angles | 3.22 |
| 4 | differs in other angles | 4.64 |
| 5 | differs in other angles | 4.90 |

C1CCC[C@H]2[C@H](CC1)CC[C@@H]2/N=N/[C@H]1NS[C@@H]2SCN[C@H]21

| conformer | shape | relative energy (kcal/mol) |
| --- | --- | --- |
| 1 | C10-C11-N12-N13 130°; N12-N13-C14-N15 8°; hydrogen bond N15-H···N12 2.08 Å | 0.00 |
| 2 | C10-C11-N12-N13 137°; N12-N13-C14-N15 9°; hydrogen bond N15-H···N12 2.08 Å | 0.13 |
| 3 | C10-C11-N12-N13 143°; N12-N13-C14-N15 132° | 0.23 |
| 4 | C10-C11-N12-N13 124°; N12-N13-C14-N15 7°; hydrogen bond N15-H···N12 2.07 Å | 0.58 |
| 5 | C10-C11-N12-N13 -70°; N12-N13-C14-N15 4°; hydrogen bond N15-H···N12 2.08 Å | 1.92 |

C1CCC[C@H]2[C@H](CC1)CC[C@@H]2/N=N/[C@H]1NS[C@@H]2SCN[C@@H]21

| conformer | shape | relative energy (kcal/mol) |
| --- | --- | --- |
| 1 | C10-C11-N12-N13 137°; N12-N13-C14-N15 -105° | 0.00 |
| 2 | C10-C11-N12-N13 138°; N12-N13-C14-N15 129° | 0.92 |
| 3 | C10-C11-N12-N13 130°; N12-N13-C14-N15 -131° | 2.27 |
| 4 | C10-C11-N12-N13 4°; N12-N13-C14-N15 118° | 2.89 |

C1CCC[C@H]2[C@@H](CC1)CC[C@H]2/N=N/[C@@H]1NS[C@@H]2SCN[C@H]21

| conformer | shape | relative energy (kcal/mol) |
| --- | --- | --- |
| 1 | C10-C11-N12-N13 -139°; N12-N13-C14-N15 -140° | 0.00 |
| 2 | C10-C11-N12-N13 -136°; N12-N13-C14-N15 -136° | 0.04 |
| 3 | C10-C11-N12-N13 -135°; N12-N13-C14-N15 -133° | 0.06 |
| 4 | C10-C11-N12-N13 -133°; N12-N13-C14-N15 -131° | 0.11 |
| 5 | C10-C11-N12-N13 -128°; N12-N13-C14-N15 -132° | 3.05 |

C1CCC[C@H]2[C@H](CC1)CCC[C@H]1CCCCCC[C@H]12

| conformer | shape | relative energy (kcal/mol) |
| --- | --- | --- |
| 1 | differs in other angles | 0.00 |
| 2 | differs in other angles | 2.91 |
| 3 | differs in other angles | 2.94 |
| 4 | differs in other angles | 3.33 |
| 5 | differs in other angles | 4.48 |

C1CCC[C@H]2[C@H](CC1)CCC[C@@H]1CCCCCC[C@H]12

| conformer | shape | relative energy (kcal/mol) |
| --- | --- | --- |
| 1 | differs in other angles | 0.00 |
| 2 | differs in other angles | 1.97 |
| 3 | differs in other angles | 3.11 |
| 4 | differs in other angles | 4.22 |
| 5 | differs in other angles | 7.30 |